Electron affinities of radicals (computed, gas phase, 298.15 K, ±0.03 eV)

{"radical": "[CH2]C(=O)NN1CCOC(S(C)(=O)=O)C1", "anion": "[CH2-]C(=O)NN1CCOC(S(C)(=O)=O)C1", "electron_affinity_ev": 2.121}
{"radical": "CC(=O)[N]N1CCOC(S(C)(=O)=O)C1", "anion": "CC(=O)[N-]N1CCOC(S(C)(=O)=O)C1", "electron_affinity_ev": 2.332}
{"radical": "CC(=O)NN1CCO[C](S(C)(=O)=O)C1", "anion": "CC(=O)NN1CCO[C-](S(C)(=O)=O)C1", "electron_affinity_ev": 2.172}
{"radical": "[CH2]S(=O)(=O)C1CN(NC(C)=O)CCO1", "anion": "[CH2-]S(=O)(=O)C1CN(NC(C)=O)CCO1", "electron_affinity_ev": 2.438}
{"radical": "[CH2]S(=O)(=O)c1cc(C)cc(Br)n1", "anion": "[CH2-]S(=O)(=O)c1cc(C)cc(Br)n1", "electron_affinity_ev": 2.561}
{"radical": "[C]#CCOc1cccc(C2CC2)c1", "anion": "[C-]#CCOc1cccc(C2CC2)c1", "electron_affinity_ev": 3.417}